**Conformers (calculated, gas phase, atoms numbered as in the SMILES, hydrogens last, machine-learned potential, ±0.4 kJ/mol)**

**C[S@](=O)C(=O)/C=C\[C@@H](O)CO**

conformer: shape, energy above the lowest (kJ/mol)
- 1: C1-S2-C4-O5 -42°; S2-C4-C6-C7 -78°; C6-C7-C8-O9 1°; C7-C8-O9-H18 80°; C7-C8-C10-O11 -45°; hydrogen bond O9-H···O3 1.77 Å; hydrogen bond O11-H···O3 1.96 Å, 0.00
- 2: C1-S2-C4-O5 -48°; S2-C4-C6-C7 -86°; C6-C7-C8-O9 -3°; C7-C8-O9-H18 117°; C7-C8-C10-O11 -95°; hydrogen bond O9-H···O11 1.92 Å; hydrogen bond O11-H···O3 1.78 Å, 6.63
- 3: C1-S2-C4-O5 -64°; S2-C4-C6-C7 164°; C6-C7-C8-O9 69°; C7-C8-O9-H18 -71°; C7-C8-C10-O11 -61°; hydrogen bond O9-H···O5 1.98 Å, 6.87
- 4: C1-S2-C4-O5 -62°; S2-C4-C6-C7 162°; C6-C7-C8-O9 72°; C7-C8-O9-H18 -71°; C7-C8-C10-O11 -61°; hydrogen bond O9-H···O5 2.00 Å, 6.88
- 5: C1-S2-C4-O5 -66°; S2-C4-C6-C7 -170°; C6-C7-C8-O9 158°; C7-C8-O9-H18 167°; C7-C8-C10-O11 -174°; hydrogen bond O9-H···O11 2.20 Å, 11.08

**C[S@](=O)C(=O)/C=C/[C@H](O)F**

- 1: C1-S2-C4-O5 -65°; S2-C4-C6-C7 178°; C6-C7-C8-O9 -12°; C7-C8-O9-H17 170°, 0.00
- 2: C1-S2-C4-O5 -62°; S2-C4-C6-C7 179°; C6-C7-C8-O9 -127°; C7-C8-O9-H17 172°, 0.11
- 3: C1-S2-C4-O5 -55°; S2-C4-C6-C7 3°; C6-C7-C8-O9 -8°; C7-C8-O9-H17 172°, 1.82
- 4: C1-S2-C4-O5 -64°; S2-C4-C6-C7 -10°; C6-C7-C8-O9 -120°; C7-C8-O9-H17 -48°, 2.30

**C[S@](=O)C(=O)/C=C\[C@@H](O)F**

- 1: C1-S2-C4-O5 -63°; S2-C4-C6-C7 57°; C6-C7-C8-O9 -104°; C7-C8-O9-H17 56°; hydrogen bond O9-H···O3 1.79 Å, 0.00
- 2: C1-S2-C4-O5 -43°; S2-C4-C6-C7 -87°; C6-C7-C8-O9 25°; C7-C8-O9-H17 52°; hydrogen bond O9-H···O3 1.74 Å, 3.17
- 3: C1-S2-C4-O5 -71°; S2-C4-C6-C7 -151°; C6-C7-C8-O9 -64°; C7-C8-O9-H17 55°; hydrogen bond O9-H···O5 1.87 Å, 13.41

**C[S@](=O)C(=O)/C=C/[C@H](O)c1ccc(F)cc1**

- 1: C1-S2-C4-O5 -59°; S2-C4-C6-C7 -178°; C6-C7-C8-O9 7°; C7-C8-O9-H23 -171°; C7-C8-C10-C11 69°, 0.00
- 2: C1-S2-C4-O5 -62°; S2-C4-C6-C7 177°; C6-C7-C8-O9 4°; C7-C8-O9-H23 -172°; C7-C8-C10-C11 -112°, 0.06
- 3: C1-S2-C4-O5 -58°; S2-C4-C6-C7 -1°; C6-C7-C8-O9 6°; C7-C8-O9-H23 -173°; C7-C8-C10-C11 -109°, 0.42
- 4: C1-S2-C4-O5 -65°; S2-C4-C6-C7 179°; C6-C7-C8-O9 8°; C7-C8-O9-H23 58°; C7-C8-C10-C11 86°, 2.80
- 5: C1-S2-C4-O5 -59°; S2-C4-C6-C7 178°; C6-C7-C8-O9 -124°; C7-C8-O9-H23 60°; C7-C8-C10-C11 -71°, 2.92

**C[S@](=O)C(=O)/C=C\[C@@H](O)c1ccc(F)cc1**

- 1: C1-S2-C4-O5 -43°; S2-C4-C6-C7 -84°; C6-C7-C8-O9 9°; C7-C8-O9-H23 73°; C7-C8-C10-C11 -54°; hydrogen bond O9-H···O3 1.79 Å, 0.00
- 2: C1-S2-C4-O5 -55°; S2-C4-C6-C7 -65°; C6-C7-C8-O9 116°; C7-C8-O9-H23 -71°; C7-C8-C10-C11 65°; hydrogen bond O9-H···O3 1.90 Å, 7.04
- 3: C1-S2-C4-O5 -67°; S2-C4-C6-C7 -170°; C6-C7-C8-O9 144°; C7-C8-O9-H23 176°; C7-C8-C10-C11 -76°, 9.62
- 4: C1-S2-C4-O5 -65°; S2-C4-C6-C7 -175°; C6-C7-C8-O9 148°; C7-C8-O9-H23 173°; C7-C8-C10-C11 107°, 9.72

**C[S@](=O)C(=O)/C=C/[C@H](O)c1cccs1**

- 1: C1-S2-C4-O5 -62°; S2-C4-C6-C7 179°; C6-C7-C8-O9 5°; C7-C8-O9-H21 -168°; C7-C8-C10-C11 -119°, 0.00
- 2: C1-S2-C4-O5 -60°; S2-C4-C6-C7 -178°; C6-C7-C8-O9 7°; C7-C8-O9-H21 -84°; C7-C8-C10-C11 -140°, 2.25
- 3: C1-S2-C4-O5 -65°; S2-C4-C6-C7 180°; C6-C7-C8-O9 -129°; C7-C8-O9-H21 -170°; C7-C8-C10-C11 -105°, 3.06
- 4: C1-S2-C4-O5 -61°; S2-C4-C6-C7 174°; C6-C7-C8-O9 5°; C7-C8-O9-H21 -163°; C7-C8-C10-C11 39°, 3.10
- 5: C1-S2-C4-O5 -61°; S2-C4-C6-C7 -178°; C6-C7-C8-O9 7°; C7-C8-O9-H21 -167°; C7-C8-C10-C11 68°, 3.18